**Conformers of C[C@@H](C[C@@H]1CO1)OC(=O)C[S@@](C)=O (calculated, gas phase, atoms numbered as in the SMILES, hydrogens last, from a machine-learned potential, ±0.1 kcal/mol)**

conformer	shape	relative energy (kcal/mol)
1	C1-C2-C3-C4 177°; C2-C3-C4-C5 132°; C1-C2-O7-C8 93°; C2-O7-C8-O9 -7°; O7-C8-C10-S11 -76°	0.00
2	C1-C2-C3-C4 -67°; C2-C3-C4-C5 150°; C1-C2-O7-C8 90°; C2-O7-C8-O9 -5°; O7-C8-C10-S11 -95°	2.03
3	C1-C2-C3-C4 -178°; C2-C3-C4-C5 141°; C1-C2-O7-C8 81°; C2-O7-C8-O9 0°; O7-C8-C10-S11 103°	2.19
4	C1-C2-C3-C4 74°; C2-C3-C4-C5 149°; C1-C2-O7-C8 168°; C2-O7-C8-O9 -7°; O7-C8-C10-S11 -173°	2.27
5	C1-C2-C3-C4 -71°; C2-C3-C4-C5 149°; C1-C2-O7-C8 155°; C2-O7-C8-O9 1°; O7-C8-C10-S11 100°	2.43